## Isomers (calculated, gas phase, 298.15 K)

### C11H6ClNS (±3 kJ/mol)

isomer,ΔH relative to the lowest isomer listed (kJ/mol)
N#Cc1ccc(-c2ccc(Cl)cc2)s1,0.0
N#Cc1ccc(-c2ccc(Cl)s2)cc1,11.5

### C5H5ClO4 (±1.9 kJ/mol)

isomer,ΔH relative to the lowest isomer listed (kJ/mol)
O=C(O)[C@H]1C[C@H](Cl)OC1=O,0.0
O=C(O)[C@H]1C(=O)OC[C@@H]1Cl,15.6
O=C1OC[C@H](C(=O)O)[C@@H]1Cl,23.1
O=C1O[C@H](C(=O)O)C[C@H]1Cl,24.7
CC(=O)OC(=O)CC(=O)Cl,28.8
O=C(O)COC(=O)/C=C/Cl,74.2
O=C(CCl)CC(=O)C(=O)O,75.6
O=CCC(=O)OC(=O)CCl,95.6
COC(=O)C(=O)CC(=O)Cl,98.9
O=C(O)C(=O)/C=C/[C@H](O)Cl,116.7
COC(=O)C(=O)C(=O)CCl,163.9

### C4H5BrN2 (±0.7 kJ/mol)

isomer,ΔH relative to the lowest isomer listed (kJ/mol)
C[C@]1(C#N)N[C@@H]1Br,0.0
C[C@]1(C#N)N[C@H]1Br,1.9